# Heats of reaction, calculated (gas phase, 298.15 K, ±3 kJ/mol)

reaction: type, ΔH (kJ/mol), Gibbs energy of reaction (kJ/mol)
CC(=O)c1ccc(-c2cccs2)s1 + O[N+](=O)[O-] → CC(=O)c1ccc(-c2sccc2[N+](=O)[O-])s1 + O: nitration of the aromatic ring with nitric acid, -104, -96
CC(=O)c1ccc(-c2cccs2)s1 + NO → CC(=NO)c1ccc(-c2cccs2)s1 + O: oxime formation, -41, -36
CC(=O)c1ccc(-c2cccs2)s1 + [H][H] → CC(O)c1ccc(-c2cccs2)s1: hydrogenation of the C=O bond, -45, -7
CC(=O)c1ccc(-c2cccs2)s1 + ClCl → O=C(CCl)c1ccc(-c2cccs2)s1 + Cl: chlorination of a saturated carbon, -101, -97
CC(=O)c1ccc(-c2cccs2)s1 + C → CC + O=Cc1ccc(-c2cccs2)s1: exchange of groups with methane, 40, 37
CC(=O)c1ccc(-c2cccs2)s1 + CO → COC(C)(O)c1ccc(-c2cccs2)s1: addition of methanol to the carbonyl group, -22, 35
CC(=O)c1ccc(-c2cccs2)s1 + O[N+](=O)[O-] → CC(=O)c1cc([N+](=O)[O-])c(-c2cccs2)s1 + O: nitration of the aromatic ring with nitric acid, -103, -96
CC(=O)c1ccc(-c2cccs2)s1 + ClCl → CC(=O)c1ccc(-c2ccc(Cl)s2)s1 + Cl: chlorination of the aromatic ring, -105, -103
CC(=O)c1ccc(C#N)s1 + C → C#N + CC(=O)c1ccc(C)s1: exchange of groups with methane, 24, 20
CC(=O)c1ccc(C#N)s1 + ClCl → N#Cc1ccc(C(=O)CCl)s1 + Cl: chlorination of a saturated carbon, -98, -95
CC(=O)c1ccc(C#N)s1 + [H][H] → CC(O)c1ccc(C#N)s1: hydrogenation of the C=O bond, -51, -14
CC(=O)c1ccc(C#N)s1 + NO → CC(=NO)c1ccc(C#N)s1 + O: oxime formation, -47, -42
CC(=O)c1ccc(C#N)s1 + O → CC(O)(O)c1ccc(C#N)s1: hydration of the carbonyl group, -12, 38
CC(=O)c1ccc(C#N)s1 + O → CC(=O)c1ccc(C(N)=O)s1: addition of water to the C≡N bond, -83, -39
CC(=O)c1ccc(C#N)s1 + O[N+](=O)[O-] → CC(=O)c1cc([N+](=O)[O-])c(C#N)s1 + O: nitration of the aromatic ring with nitric acid, -96, -90
CC(=O)c1ccc(C#N)s1 + C → CC=O + Cc1ccc(C#N)s1: exchange of groups with methane, 40, 29
CC(=O)c1ccc(C2CO2)s1 + CN → CN=C(C)c1ccc(C2CO2)s1 + O: imine formation with methylamine, -1, 1
CC(=O)c1ccc(C2CO2)s1 + CO → COC(C)(O)c1ccc(C2CO2)s1: addition of methanol to the carbonyl group, -22, 34
CC(=O)c1ccc(C2CO2)s1 + O → CC(=O)c1ccc(C(O)CO)s1: opening of the epoxide with water, -93, -49
CC(=O)c1ccc(C2CO2)s1 + ClCl → CC(=O)c1ccc(C2OC2Cl)s1 + Cl: chlorination of a saturated carbon, -127, -124
CC(=O)c1ccc(C2CO2)s1 + ClCl → CC(=O)c1sc(C2CO2)cc1Cl + Cl: chlorination of the aromatic ring, -110, -106
CC(=O)c1ccc(C2CO2)s1 + O[N+](=O)[O-] → CC(=O)c1cc([N+](=O)[O-])c(C2CO2)s1 + O: nitration of the aromatic ring with nitric acid, -120, -114
CC(=O)c1ccc(C2CO2)s1 + C#N → CC(O)(C#N)c1ccc(C2CO2)s1: addition of hydrogen cyanide to the carbonyl group, -24, 25
CC(=O)c1ccc(C2CO2)s1 + O → CC(O)(O)c1ccc(C2CO2)s1: hydration of the carbonyl group, -4, 46
CC(=O)c1ccc(O)s1 + C#N → CC(O)(C#N)c1ccc(O)s1: addition of hydrogen cyanide to the carbonyl group, -21, 28
CC(=O)c1ccc(O)s1 + O → CC(O)(O)c1ccc(O)s1: hydration of the carbonyl group, 1, 49
CC(=O)c1ccc(O)s1 + CO → COC(C)(O)c1ccc(O)s1: addition of methanol to the carbonyl group, -17, 39
CC(=O)c1ccc(O)s1 + O[N+](=O)[O-] → CC(=O)c1sc(O)cc1[N+](=O)[O-] + O: nitration of the aromatic ring with nitric acid, -92, -85
CC(=O)c1ccc(O)s1 + ClCl → CC(=O)c1sc(O)cc1Cl + Cl: chlorination of the aromatic ring, -110, -106
CC(=O)c1ccc(O)s1 + O[N+](=O)[O-] → CC(=O)c1cc([N+](=O)[O-])c(O)s1 + O: nitration of the aromatic ring with nitric acid, -146, -136
CC(=O)c1ccc(O)s1 + NO → CC(=NO)c1ccc(O)s1 + O: oxime formation, -38, -33
CC(=O)c1ccc(O)s1 + [H][H] → CC(O)c1ccc(O)s1: hydrogenation of the C=O bond, -41, -3
CC(=O)c1ccc(S(C)(=O)=O)s1 + C → CC=O + Cc1ccc(S(C)(=O)=O)s1: exchange of groups with methane, 40, 29
CC(=O)c1ccc(S(C)(=O)=O)s1 + O[N+](=O)[O-] → CC(=O)c1cc([N+](=O)[O-])c(S(C)(=O)=O)s1 + O: nitration of the aromatic ring with nitric acid, -95, -87
CC(=O)c1ccc(S(C)(=O)=O)s1 + NO → CC(=NO)c1ccc(S(C)(=O)=O)s1 + O: oxime formation, -47, -42
CC(=O)c1ccc(S(C)(=O)=O)s1 + CN → CN=C(C)c1ccc(S(C)(=O)=O)s1 + O: imine formation with methylamine, -7, -4
CC(=O)c1ccc(S(C)(=O)=O)s1 + C#N → CC(O)(C#N)c1ccc(S(C)(=O)=O)s1: addition of hydrogen cyanide to the carbonyl group, -27, 22
CC(=O)c1ccc(S(C)(=O)=O)s1 + ClCl → CC(=O)c1sc(S(C)(=O)=O)cc1Cl + Cl: chlorination of the aromatic ring, -107, -102
CC(=O)c1ccc(S(C)(=O)=O)s1 + ClCl → CS(=O)(=O)c1ccc(C(=O)CCl)s1 + Cl: chlorination of a saturated carbon, -99, -95
CC(=O)c1ccc(S(C)(=O)=O)s1 + C → CC + CS(=O)(=O)c1ccc(C=O)s1: exchange of groups with methane, 42, 40
CC(=O)c1ccc(S)s1 + O[N+](=O)[O-] → CC(=O)c1sc(S)cc1[N+](=O)[O-] + O: nitration of the aromatic ring with nitric acid, -92, -85
CC(=O)c1ccc(S)s1 + ClCl → O=C(CCl)c1ccc(S)s1 + Cl: chlorination of a saturated carbon, -100, -97
CC(=O)c1ccc(S)s1 + O[N+](=O)[O-] → CC(=O)c1cc([N+](=O)[O-])c(S)s1 + O: nitration of the aromatic ring with nitric acid, -120, -111
CC(=O)c1ccc(S)s1 + O → CC(O)(O)c1ccc(S)s1: hydration of the carbonyl group, -8, 44
CC(=O)c1ccc(S)s1 + [H][H] → CC(O)c1ccc(S)s1: hydrogenation of the C=O bond, -47, -9
CC(=O)c1ccc(S)s1 + C#N → CC(O)(C#N)c1ccc(S)s1: addition of hydrogen cyanide to the carbonyl group, -21, 28
CC(=O)c1ccc(S)s1 + ClCl → CC(=O)c1sc(S)cc1Cl + Cl: chlorination of the aromatic ring, -109, -106
CC(C)(C)c1ccc(Cl)s1 + C → CC + CC(C)c1ccc(Cl)s1: exchange of groups with methane, 20, 14
CC(C)(C)c1ccc(Cl)s1 + O[N+](=O)[O-] → CC(C)(C)c1cc([N+](=O)[O-])c(Cl)s1 + O: nitration of the aromatic ring with nitric acid, -107, -101
CC(C)(C)c1ccc(Cl)s1 + ClCl → CC(C)(CCl)c1ccc(Cl)s1 + Cl: chlorination of a saturated carbon, -118, -116
CC(C)(C)c1ccc(Cl)s1 + O[N+](=O)[O-] → CC(C)(C)c1sc(Cl)cc1[N+](=O)[O-] + O: nitration of the aromatic ring with nitric acid, -102, -94
CC(C)(C)c1ccc(Cl)s1 + ClCl → CC(C)(C)c1cc(Cl)c(Cl)s1 + Cl: chlorination of the aromatic ring, -114, -112
CC(C)(C)c1ccc(Cl)s1 + ClCl → CC(C)(C)c1sc(Cl)cc1Cl + Cl: chlorination of the aromatic ring, -111, -109
CC(C)(C)c1ccc(N)s1 + ClCl → CC(C)(C)c1cc(Cl)c(N)s1 + Cl: chlorination of the aromatic ring, -124, -122
CC(C)(C)c1ccc(N)s1 + C → CC + CC(C)c1ccc(N)s1: exchange of groups with methane, 21, 14
CC(C)(C)c1ccc(N)s1 + C → CC(C)C + Cc1ccc(N)s1: exchange of groups with methane, 20, 10
CC(C)(C)c1ccc(N)s1 + O[N+](=O)[O-] → CC(C)(C)c1sc(N)cc1[N+](=O)[O-] + O: nitration of the aromatic ring with nitric acid, -110, -102
CC(C)(C)c1ccc(N)s1 + O[N+](=O)[O-] → CC(C)(C)c1cc([N+](=O)[O-])c(N)s1 + O: nitration of the aromatic ring with nitric acid, -151, -142
CC(C)(C)c1ccc(N)s1 + ClCl → CC(C)(CCl)c1ccc(N)s1 + Cl: chlorination of a saturated carbon, -121, -118
CC(C)(C)c1ccc(N)s1 + ClCl → CC(C)(C)c1sc(N)cc1Cl + Cl: chlorination of the aromatic ring, -114, -112
CC(C)(C)c1ccc(S(C)(=O)=O)s1 + ClCl → CC(C)(C)c1ccc(S(=O)(=O)CCl)s1 + Cl: chlorination of a saturated carbon, -97, -94
CC(C)(C)c1ccc(S(C)(=O)=O)s1 + C → CC + CC(C)c1ccc(S(C)(=O)=O)s1: exchange of groups with methane, 20, 14
CC(C)(C)c1ccc(S(C)(=O)=O)s1 + ClCl → CC(C)(CCl)c1ccc(S(C)(=O)=O)s1 + Cl: chlorination of a saturated carbon, -117, -114
CC(C)(C)c1ccc(S(C)(=O)=O)s1 + O[N+](=O)[O-] → CC(C)(C)c1sc(S(C)(=O)=O)cc1[N+](=O)[O-] + O: nitration of the aromatic ring with nitric acid, -98, -90
CC(C)(C)c1ccc(S(C)(=O)=O)s1 + ClCl → CC(C)(C)c1sc(S(C)(=O)=O)cc1Cl + Cl: chlorination of the aromatic ring, -110, -107
CC(C)(C)c1ccc(S(C)(=O)=O)s1 + ClCl → CC(C)(C)c1cc(Cl)c(S(C)(=O)=O)s1 + Cl: chlorination of the aromatic ring, -109, -106
CC(C)(C)c1ccc(S(C)(=O)=O)s1 + O[N+](=O)[O-] → CC(C)(C)c1cc([N+](=O)[O-])c(S(C)(=O)=O)s1 + O: nitration of the aromatic ring with nitric acid, -100, -92
CC(C)c1ccc(-c2ccc(F)cc2)s1 + ClCl → CC(CCl)c1ccc(-c2ccc(F)cc2)s1 + Cl: chlorination of a saturated carbon, -120, -117
CC(C)c1ccc(-c2ccc(F)cc2)s1 + O[N+](=O)[O-] → CC(C)c1ccc(-c2ccc(F)c([N+](=O)[O-])c2)s1 + O: nitration of the aromatic ring with nitric acid, -98, -91
CC(C)c1ccc(-c2ccc(F)cc2)s1 + C → CCC + Cc1ccc(-c2ccc(F)cc2)s1: exchange of groups with methane, 18, 9
CC(C)c1ccc(-c2ccc(F)cc2)s1 + ClCl → CC(C)c1sc(-c2ccc(F)cc2)cc1Cl + Cl: chlorination of the aromatic ring, -120, -117
CC(C)c1ccc(-c2ccc(F)cc2)s1 + O[N+](=O)[O-] → CC(C)c1sc(-c2ccc(F)cc2)cc1[N+](=O)[O-] + O: nitration of the aromatic ring with nitric acid, -122, -114
CC(C)c1ccc(-c2ccc(F)cc2)s1 + ClCl → CC(C)(Cl)c1ccc(-c2ccc(F)cc2)s1 + Cl: chlorination of a saturated carbon, -130, -125
CC(C)c1ccc(-c2ccc(F)cc2)s1 + ClCl → CC(C)c1cc(Cl)c(-c2ccc(F)cc2)s1 + Cl: chlorination of the aromatic ring, -116, -113
CC(C)c1ccc(C(C)(C)C)s1 + C → CCC + Cc1ccc(C(C)(C)C)s1: exchange of groups with methane, 18, 9
CC(C)c1ccc(C(C)(C)C)s1 + ClCl → CC(C)c1cc(Cl)c(C(C)(C)C)s1 + Cl: chlorination of the aromatic ring, -115, -112
CC(C)c1ccc(C(C)(C)C)s1 + ClCl → CC(CCl)c1ccc(C(C)(C)C)s1 + Cl: chlorination of a saturated carbon, -121, -118
CC(C)c1ccc(C(C)(C)C)s1 + ClCl → CC(C)c1sc(C(C)(C)C)cc1Cl + Cl: chlorination of the aromatic ring, -122, -119
CC(C)c1ccc(C(C)(C)C)s1 + O[N+](=O)[O-] → CC(C)c1sc(C(C)(C)C)cc1[N+](=O)[O-] + O: nitration of the aromatic ring with nitric acid, -126, -118
CC(C)c1ccc(C(C)(C)C)s1 + O[N+](=O)[O-] → CC(C)c1cc([N+](=O)[O-])c(C(C)(C)C)s1 + O: nitration of the aromatic ring with nitric acid, -110, -101
CC(C)c1ccc(C(C)(C)C)s1 + ClCl → CC(C)(C)c1ccc(C(C)(C)Cl)s1 + Cl: chlorination of a saturated carbon, -131, -126
CC(C)c1ccc(C(C)(C)C)s1 + C → CC(C)C + Cc1ccc(C(C)C)s1: exchange of groups with methane, 20, 9
CC(C)c1ccc(C(F)(F)F)s1 + ClCl → CC(CCl)c1ccc(C(F)(F)F)s1 + Cl: chlorination of a saturated carbon, -117, -115
CC(C)c1ccc(C(F)(F)F)s1 + O[N+](=O)[O-] → CC(C)c1cc([N+](=O)[O-])c(C(F)(F)F)s1 + O: nitration of the aromatic ring with nitric acid, -98, -90
CC(C)c1ccc(C(F)(F)F)s1 + C → CCC + Cc1ccc(C(F)(F)F)s1: exchange of groups with methane, 18, 9
CC(C)c1ccc(C(F)(F)F)s1 + ClCl → CC(C)(Cl)c1ccc(C(F)(F)F)s1 + Cl: chlorination of a saturated carbon, -127, -122
CC(C)c1ccc(C(F)(F)F)s1 + C → Cc1ccc(C(C)C)s1 + FC(F)F: exchange of groups with methane, 16, 7
CC(C)c1ccc(C(F)(F)F)s1 + O[N+](=O)[O-] → CC(C)c1sc(C(F)(F)F)cc1[N+](=O)[O-] + O: nitration of the aromatic ring with nitric acid, -114, -106
CC(C)c1ccc(C(F)(F)F)s1 + ClCl → CC(C)c1sc(C(F)(F)F)cc1Cl + Cl: chlorination of the aromatic ring, -115, -113
CC(C)c1ccc(C(F)(F)F)s1 + ClCl → CC(C)c1cc(Cl)c(C(F)(F)F)s1 + Cl: chlorination of the aromatic ring, -108, -106